Calculated bond strengths (gas phase, 298.15 K, from a machine-learned potential, ±3 kJ/mol)

C#Cc1cccc(NC(=O)CSC)c1

bond	radicals formed	bond dissociation enthalpy (kJ/mol)
C-C	[C]#C + CSCC(=O)Nc1c[c]ccc1	584
C-N	C#Cc1c[c]ccc1 + CSCC([NH])=O	469
C-N	C#Cc1cccc([NH])c1 + CSC[C]=O	361
C-C	C#Cc1cccc(N[C]=O)c1 + [CH2]SC	342
C-S	C#Cc1cccc(NC([CH2])=O)c1 + C[S]	297
C-S	C#Cc1cccc(NC(=O)C[S])c1 + [CH3] (methyl radical)	313
C-H	[C]#Cc1cccc(NC(=O)CSC)c1 + [H] (hydrogen atom)	547
C-H	C#Cc1[c]ccc(NC(=O)CSC)c1 + [H] (hydrogen atom)	480
C-H	C#Cc1c[c]cc(NC(=O)CSC)c1 + [H] (hydrogen atom)	472
C-H	C#Cc1cc[c]c(NC(=O)CSC)c1 + [H] (hydrogen atom)	476
N-H	C#Cc1cccc([N]C(=O)CSC)c1 + [H] (hydrogen atom)	419
C-H	C#Cc1cccc(NC(=O)[CH]SC)c1 + [H] (hydrogen atom)	374
C-H	C#Cc1cccc(NC(=O)CS[CH2])c1 + [H] (hydrogen atom)	398
C-H	C#Cc1[c]c(NC(=O)CSC)ccc1 + [H] (hydrogen atom)	479

C#Cc1cccc(NC(=O)Cc2ccccc2)c1

bond	radicals formed	bond dissociation enthalpy (kJ/mol)
C-C	[C]#C + O=C(Cc1ccccc1)Nc1c[c]ccc1	584
C-N	C#Cc1c[c]ccc1 + [NH]C(=O)Cc1ccccc1	468
C-N	C#Cc1cccc([NH])c1 + O=[C]Cc1ccccc1	359
C-C	C#Cc1cccc(N[C]=O)c1 + [CH2]c1ccccc1 (benzyl radical)	321
C-C	C#Cc1cccc(NC([CH2])=O)c1 + [c]1ccccc1 (phenyl radical)	419
C-H	[C]#Cc1cccc(NC(=O)Cc2ccccc2)c1 + [H] (hydrogen atom)	546
C-H	C#Cc1[c]ccc(NC(=O)Cc2ccccc2)c1 + [H] (hydrogen atom)	480
C-H	C#Cc1c[c]cc(NC(=O)Cc2ccccc2)c1 + [H] (hydrogen atom)	472
C-H	C#Cc1cc[c]c(NC(=O)Cc2ccccc2)c1 + [H] (hydrogen atom)	475
N-H	C#Cc1cccc([N]C(=O)Cc2ccccc2)c1 + [H] (hydrogen atom)	415
C-H	C#Cc1cccc(NC(=O)[CH]c2ccccc2)c1 + [H] (hydrogen atom)	362
C-H	C#Cc1cccc(NC(=O)Cc2[c]cccc2)c1 + [H] (hydrogen atom)	473
C-H	C#Cc1cccc(NC(=O)Cc2c[c]ccc2)c1 + [H] (hydrogen atom)	472
C-H	C#Cc1cccc(NC(=O)Cc2cc[c]cc2)c1 + [H] (hydrogen atom)	473
C-H	C#Cc1[c]c(NC(=O)Cc2ccccc2)ccc1 + [H] (hydrogen atom)	479

C=CCC(=O)Nc1cccc(-c2ccccc2)c1

bond	radicals formed	bond dissociation enthalpy (kJ/mol)
C-C	[CH]=C (vinyl radical) + [CH2]C(=O)Nc1cccc(-c2ccccc2)c1	407
C-C	[CH2]C=C (allyl radical) + O=[C]Nc1cccc(-c2ccccc2)c1	307
C-N	C=CC[C]=O + [NH]c1cccc(-c2ccccc2)c1	354
C-N	C=CCC([NH])=O + [c]1cccc(-c2ccccc2)c1	469
C-C	C=CCC(=O)Nc1c[c]ccc1 + [c]1ccccc1 (phenyl radical)	494
C-H	[CH]=CCC(=O)Nc1cccc(-c2ccccc2)c1 + [H] (hydrogen atom)	466
C-H	C=[C]CC(=O)Nc1cccc(-c2ccccc2)c1 + [H] (hydrogen atom)	453
C-H	C=C[CH]C(=O)Nc1cccc(-c2ccccc2)c1 + [H] (hydrogen atom)	344
N-H	C=CCC(=O)[N]c1cccc(-c2ccccc2)c1 + [H] (hydrogen atom)	408
C-H	C=CCC(=O)Nc1[c]ccc(-c2ccccc2)c1 + [H] (hydrogen atom)	475
C-H	C=CCC(=O)Nc1c[c]cc(-c2ccccc2)c1 + [H] (hydrogen atom)	471
C-H	C=CCC(=O)Nc1cc[c]c(-c2ccccc2)c1 + [H] (hydrogen atom)	473
C-H	C=CCC(=O)Nc1cccc(-c2[c]cccc2)c1 + [H] (hydrogen atom)	470
C-H	C=CCC(=O)Nc1cccc(-c2c[c]ccc2)c1 + [H] (hydrogen atom)	471
C-H	C=CCC(=O)Nc1cccc(-c2cc[c]cc2)c1 + [H] (hydrogen atom)	472
C-H	C=CCC(=O)Nc1[c]c(-c2ccccc2)ccc1 + [H] (hydrogen atom)	471